# Geometry of c1nnnc2c1[C@H]1CCOC[C@@H]1NC2, C9H12N4O, computed (isolated molecules, Å, at the energy minimum)

26
c1nnnc2c1[C@H]1CCOC[C@@H]1NC2
C -1.21 2.35 -0.32
N -1.44 3.48 0.35
N -1.13 3.55 1.63
N -0.60 2.53 2.26
C -0.37 1.38 1.62
C -0.67 1.22 0.27
C -0.40 -0.08 -0.43
C 0.04 0.03 -1.89
C 0.30 -1.37 -2.42
O 1.25 -2.07 -1.64
C 0.82 -2.22 -0.30
C 0.64 -0.87 0.35
N 0.18 -0.99 1.73
C 0.27 0.29 2.43
H -1.49 2.37 -1.37
H -1.33 -0.67 -0.39
H -0.73 0.51 -2.50
H 0.95 0.63 -1.96
H 0.71 -1.34 -3.43
H -0.64 -1.94 -2.45
H 1.59 -2.81 0.21
H -0.13 -2.78 -0.26
H 1.60 -0.33 0.29
H 0.72 -1.68 2.22
H 1.31 0.59 2.62
H -0.24 0.23 3.39

Rotational constants (GHz): 1.504, 0.514, 0.396